Computed conformers of Cc1ccc(/C=C\c2cccc(C=O)c2)cc1 (gas phase, atoms numbered as in the SMILES, hydrogens last, ±0.004 eV):

conformer: shape | energy above the lowest (eV)
- 1: C4-C5-C6-C7 -139°; C6-C7-C8-C9 -144°; C11-C12-C13-O14 2° | 0.000
- 2: C4-C5-C6-C7 -136°; C6-C7-C8-C9 -145°; C11-C12-C13-O14 1° | 0.001
- 3: C4-C5-C6-C7 -38°; C6-C7-C8-C9 -41°; C11-C12-C13-O14 0° | 0.014
- 4: C4-C5-C6-C7 -142°; C6-C7-C8-C9 40°; C11-C12-C13-O14 -2° | 0.015
- 5: C4-C5-C6-C7 41°; C6-C7-C8-C9 -143°; C11-C12-C13-O14 -179° | 0.025